Computed isomers (isolated molecules, 298.15 K)

C11H11BrO2 (±0.03 eV)

isomer	relative enthalpy (eV)
O=C(CBr)C(=O)CCc1ccccc1	0.000
O=C(Br)/C=C/[C@H](O)Cc1ccccc1	0.066
O=C(OCBr)c1cccc(C2CC2)c1	0.267

C6H9F2NO2S (±0.01 eV)

isomer	relative enthalpy (eV)
C[C@H]1C[C@@H](C(F)(F)[N+](=O)[O-])CS1	0.000
C[C@H]1C[C@H](C(F)(F)[N+](=O)[O-])CS1	0.012